# Enthalpies of homolysis of CN(CO)c1cnon1 (computed, gas phase, 298.15 K, machine-learned potential, ±2 kJ/mol)

bond: radicals formed | enthalpy of homolysis (kJ/mol)
C-N: [CH3] + OC[N]c1cnon1 | 327.3
C-N: C[N]c1cnon1 + [CH2]O | 328.0
C-O: [CH2]N(C)c1cnon1 + [OH] | 385.0
C-H: [CH2]N(CO)c1cnon1 + [H] | 394.5
C-H: CN([CH]O)c1cnon1 + [H] | 402.9
C-N: C[N]CO + [c]1cnon1 | 447.7
O-H: CN(C[O])c1cnon1 + [H] | 453.1
C-H: CN(CO)c1[c]non1 + [H] | 496.9